Geometry of O=C(O)C/C=C\O, C4H6O3, computed (gas phase, Å, at the energy minimum)

13
O=C(O)C/C=C\O
H -0.6247 0.4986 -1.4896
C -1.2414 0.0823 0.4675
C -0.3447 0.8213 -0.4847
C 1.6559 -0.7050 -0.3455
H 1.7618 1.3249 0.0476
O -1.8344 0.8686 1.3725
H -2.3540 0.2896 1.9458
O 1.0190 -1.8544 -0.6502
C 1.1095 0.5095 -0.2228
H -0.5245 1.8882 -0.4014
O -1.4124 -1.1167 0.4436
H 2.7194 -0.8488 -0.2183
H 0.0705 -1.7581 -0.4644

Rotational constants (GHz): 5.029, 1.949, 1.542